Conformers of CN[C@@H]1NC[C@@H]2CCC[C@@H]2[C@H](OC)[C@H]1CO, computed (isolated molecules, atoms numbered as in the SMILES, hydrogens last, ±0.4 kJ/mol):

conformer,shape,energy above the lowest (kJ/mol)
1,C1-N2-C3-N4 -57°; C10-C11-O12-C13 81°; C11-C14-C15-O16 -77°; C14-C15-O16-H40 60°; hydrogen bond O16-H···O12 1.96 Å,0.0
2,C1-N2-C3-N4 -56°; C10-C11-O12-C13 151°; C11-C14-C15-O16 -167°; C14-C15-O16-H40 59°; hydrogen bond N2-H···O12 2.19 Å,7.1
3,C1-N2-C3-N4 -53°; C10-C11-O12-C13 148°; C11-C14-C15-O16 -52°; C14-C15-O16-H40 -176°; hydrogen bond N2-H···O12 2.15 Å,7.9
4,C1-N2-C3-N4 53°; C10-C11-O12-C13 80°; C11-C14-C15-O16 -74°; C14-C15-O16-H40 62°; hydrogen bond O16-H···O12 1.95 Å,10.5
5,C1-N2-C3-N4 53°; C10-C11-O12-C13 130°; C11-C14-C15-O16 -167°; C14-C15-O16-H40 -52°; hydrogen bond O16-H···N2 1.90 Å,10.5